# Reaction enthalpies from bond strengths (calculated, isolated molecules, 298.15 K, bond dissociation enthalpies in kJ/mol, ±2 kJ/mol)

CC(=O)CC(=O)C(F)F + chlorine (ClCl) -> O=C(Cl)C(F)F + CC(=O)CCl; broken C-C in CC(=O)CC(=O)C(F)F 335.1, Cl-Cl in chlorine (ClCl) 242.0; formed C-Cl in O=C(Cl)C(F)F 346.7, C-Cl in CC(=O)CCl 318.9; ΔH 577.1 - 665.6 = -88.5 kJ/mol

NCC1CCC(C=O)C1 + chloromethane (CCl) -> methane (C) + NCC1CCC(Cl)(C=O)C1; broken H-C in NCC1CCC(C=O)C1 359.8, C-Cl in chloromethane (CCl) 349.7; formed H-C in methane (C) 438.0, C-Cl in NCC1CCC(Cl)(C=O)C1 298.1; ΔH 709.5 - 736.1 = -26.6 kJ/mol

C#CCC(F)OC(C)=O + hydrogen bromide (Br) -> bromomethane (CBr) + C#CCC(F)OC=O; broken C-C in C#CCC(F)OC(C)=O 397.2, Br-H in hydrogen bromide (Br) 364.7; formed C-Br in bromomethane (CBr) 293.5, C-H in C#CCC(F)OC=O 413.5; ΔH 761.9 - 707.0 = 54.9 kJ/mol